Geometry (calculated, isolated molecules, Å, at the energy minimum)

21
C7H11ClO2
O -1.184 -1.362 0.021
H -0.803 -0.690 3.284
H 2.464 0.086 -3.489
C 0.518 0.836 -1.481
C -1.760 -0.580 2.774
O 1.411 -1.332 -1.079
H 0.596 1.643 -2.197
C -0.450 0.861 -0.553
H 3.482 -0.735 -2.279
Cl 3.492 1.614 -2.034
H -2.484 -0.206 3.495
C -1.630 0.361 1.587
H 0.310 -0.355 1.023
H -1.293 1.346 1.918
C 2.750 0.048 -2.439
H -2.081 -1.565 2.442
H -0.458 -1.766 -0.468
C -0.656 -0.154 0.546
H -2.600 0.497 1.102
C 1.527 -0.231 -1.588
H -1.153 1.687 -0.586

Structure: CC[C@@H](O)/C=C\C(=O)CCl

25
C8H14O3
C -1.425 0.217 -0.296
H 0.871 -3.442 0.804
C -0.687 2.606 0.419
H -0.870 3.622 0.059
C 1.231 2.467 -0.905
C -1.567 1.681 -0.420
C 1.402 -2.130 -0.829
H 2.417 -2.510 -0.925
H 1.483 -1.880 1.318
O 0.683 2.286 0.385
H 2.294 2.258 -0.832
H 0.780 1.785 -1.632
O -0.977 -2.289 2.046
C 0.862 -2.377 0.571
H -1.871 -1.970 2.189
H -2.028 -0.351 -0.996
O -2.401 2.158 -1.167
H -1.202 -2.358 -0.017
H 1.085 3.494 -1.250
H -0.998 2.539 1.462
H 0.787 -2.628 -1.579
H 1.418 -1.066 -1.066
C -0.566 -1.888 0.742
C -0.660 -0.400 0.612
H -0.060 0.173 1.309

Structure: CC[C@@H](O)/C=C/C(=O)COC

25
C8H14O3
C -0.843 0.793 -0.470
H -0.824 -3.756 1.248
H -2.059 -0.308 0.849
H -0.297 2.327 -2.638
H -0.999 -0.533 3.644
C -0.149 0.110 1.812
H 0.680 2.519 0.749
O 0.552 2.730 -0.184
C -0.233 -2.899 1.556
H -1.627 0.810 -1.220
C 0.610 0.422 -3.124
H 1.288 0.834 -0.523
C -0.379 -0.970 2.860
H 1.472 -0.177 -2.831
C 0.555 1.718 -2.328
H 1.451 2.311 -2.506
H -0.282 -0.185 -2.969
C 0.455 1.475 -0.835
O 0.776 0.894 1.959
O -1.059 -2.100 2.381
H 0.647 -3.243 2.105
H 0.094 -2.353 0.666
H 0.592 -1.227 3.294
H 0.689 0.623 -4.191
C -1.109 0.184 0.696

Structure: CC[C@@H](O)/C=C\C(=O)COC

31
C13H16O2
C 0.077 0.358 -3.556
H 0.599 1.308 5.979
H 2.048 0.077 -1.880
C 0.734 0.653 5.120
C -1.001 0.406 -4.434
C 0.396 0.431 2.628
H 0.171 -0.261 5.290
H -0.701 -2.481 -1.889
C -0.784 -1.673 -2.604
C -1.861 -1.627 -3.480
H 1.426 0.060 2.557
H -0.777 1.630 3.928
C 0.840 -0.574 -0.240
H -2.811 -0.550 -5.077
H -1.080 1.217 -5.145
H 1.791 0.393 5.058
C 0.071 1.182 1.357
H -2.614 -2.401 -3.446
O -0.487 -0.663 2.811
C 0.271 1.331 3.841
C 0.197 -0.680 -2.636
C 1.347 -0.729 -1.660
H 0.853 2.238 3.660
H 0.835 1.131 -3.589
C -1.973 -0.586 -4.397
O 0.892 -1.508 0.544
H 0.006 1.381 -0.730
H 1.872 -1.681 -1.717
H -0.355 2.173 1.478
C 0.262 0.741 0.105
H -0.244 -1.298 2.126

Structure: CC[C@@H](O)/C=C\C(=O)Cc1ccccc1

25
C8H13NO3
C -2.050 -2.527 3.470
H -0.128 2.979 -1.359
H 0.998 -1.156 -0.210
H -0.184 0.937 -2.740
C 0.073 -0.643 0.015
O -1.833 -0.603 1.442
H -2.824 -2.575 2.707
H 2.082 0.539 -2.812
C 0.798 2.446 -1.581
C 0.455 0.982 -1.847
H 0.894 3.046 -3.661
C -0.776 -1.114 1.138
C -0.725 -2.921 2.896
C 1.502 3.107 -2.757
H 0.661 -2.545 1.484
H -2.267 -3.205 4.288
H 1.693 4.159 -2.554
H 1.422 2.492 -0.686
H -2.023 -1.497 3.814
O 1.615 0.192 -2.050
H -1.249 0.892 -0.453
O -0.054 -3.833 3.324
N -0.232 -2.202 1.802
H 2.468 2.644 -2.962
C -0.314 0.406 -0.708

Structure: CC[C@@H](O)/C=C/C(=O)NC(C)=O

25
C8H13NO3
C -1.458 -0.948 -0.204
H -1.324 -1.829 -2.865
C 1.139 0.408 0.656
H 0.989 3.273 1.522
O 0.203 0.864 1.289
H -3.055 -2.047 -3.084
H 2.415 3.840 2.439
H 3.073 0.604 -0.005
C 1.882 2.974 2.064
H -3.468 -1.372 -0.710
O -1.800 -1.105 1.162
C -2.304 -1.495 -2.522
H 0.022 -2.412 -0.976
H -2.409 -2.767 -0.772
H -1.252 -0.465 1.633
H 1.550 2.338 2.881
H -2.401 -0.440 -2.779
C 2.814 2.226 1.163
C 1.084 -0.870 -0.090
N 2.368 1.032 0.575
C -2.481 -1.707 -1.025
C -0.059 -1.461 -0.459
O 3.940 2.587 0.911
H -1.496 0.113 -0.474
H 2.030 -1.340 -0.331

Structure: CC[C@@H](O)/C=C\C(=O)NC(C)=O